# Reaction enthalpies from bond strengths (calculated, isolated molecules, 298.15 K, bond dissociation enthalpies in kcal/mol, machine-learned potential, ±0.5 kcal/mol)

CSC(=O)CC(C)=O + water, O -> CSC(=O)C(O)C(C)=O + hydrogen, [H][H]; broken C-H in CSC(=O)CC(C)=O 91.4, O-H in water, O 118.6; formed C-O in CSC(=O)C(O)C(C)=O 89.2, H-H in hydrogen, [H][H] 104.1; ΔH 210.0 - 193.3 = 16.7 kcal/mol